**Computed bond dissociation enthalpy by substituent (gas phase, 298.15 K, ±0.5 kcal/mol)**

| substituent | molecule | product | bond dissociation enthalpy (kcal/mol) |
| --- | --- | --- | --- |
| dimethylamino | CCCCN(C)C | CCC[CH]N(C)C + [H] | 92.0 |
| amino | CCCCN | CCC[CH]N + [H] | 92.0 |
| carbamoyl | CCCCC(N)=O | CCC[CH]C(N)=O + [H] | 94.2 |
| hydroxy | CCCCO (1-butanol) | CCC[CH]O + [H] | 94.9 |
| isopropyl | CCCCC(C)C | CCC[CH]C(C)C + [H] | 99.0 |

| substituent | molecule | product | bond dissociation enthalpy (kcal/mol) |
| --- | --- | --- | --- |
| dihydroxyboryl | OB(O)C1C=CNC=C1 | OB(O)C1C=[C]NC=C1 + [H] | 111.1 |
| 2-thienyl | C1=CC(c2cccs2)C=CN1 | [C]1=CC(c2cccs2)C=CN1 + [H] | 111.7 |
| chloromethyl | ClCC1C=CNC=C1 | ClCC1C=[C]NC=C1 + [H] | 112.1 |
| amino | NC1C=CNC=C1 | NC1C=[C]NC=C1 + [H] | 112.2 |
| 4-nitrophenyl | O=[N+]([O-])c1ccc(C2C=CNC=C2)cc1 | O=[N+]([O-])c1ccc(C2C=[C]NC=C2)cc1 + [H] | 112.9 |

| substituent | molecule | product | bond dissociation enthalpy (kcal/mol) |
| --- | --- | --- | --- |
| aminomethyl | CS(=O)(=O)CC(N)CCN | CS(=O)(=O)C[CH]CCN + [NH2] | 82.4 |
| bromo | CS(=O)(=O)CC(N)CBr | CS(=O)(=O)C[CH]CBr + [NH2] | 83.7 |
| nitro | CS(=O)(=O)CC(N)C[N+](=O)[O-] | CS(=O)(=O)C[CH]C[N+](=O)[O-] + [NH2] | 84.2 |
| carboxy | CS(=O)(=O)CC(N)CC(=O)O | CS(=O)(=O)C[CH]CC(=O)O + [NH2] | 85.4 |
| vinyl | C=CCC(N)CS(C)(=O)=O | C=CC[CH]CS(C)(=O)=O + [NH2] | 86.1 |